Geometry of C#Cc1cc(N(C)C)n[nH]1, C7H9N3, computed (isolated molecules, Å, at the energy minimum)

Rotational constants (GHz): 3.939, 0.753, 0.641

19
C#Cc1cc(N(C)C)n[nH]1 C7H9N3
C 1.8981 1.0857 1.0218
C -0.8899 0.3442 0.5374
H 2.8515 1.5996 0.9234
C 2.4726 -0.0307 -1.0620
N 1.4589 0.6676 -0.2936
C -1.9231 -0.4167 0.0253
H -0.9369 0.9744 1.4051
N -0.1360 -0.7604 -1.3009
H 1.1844 1.7845 1.4514
C 0.1967 0.0996 -0.3366
H 3.3755 0.5758 -1.0741
H 2.0232 0.2426 1.7131
H 2.7077 -1.0151 -0.6394
N -1.4316 -1.0463 -1.0655
H 2.1236 -0.1738 -2.0794
C -3.2600 -0.5939 0.4612
H -5.4008 -0.8900 1.1500
H -1.9142 -1.6922 -1.6609
C -4.3996 -0.7549 0.8237